## Calculated conformers (gas phase, atoms numbered as in the SMILES, hydrogens last, ±0.4 kJ/mol)

### C=CC[C@H](O)[C@@H](O)C1CCC1

| conformer | shape | ΔE (kJ/mol) |
| --- | --- | --- |
| 1 | C1-C2-C3-C4 104°; C2-C3-C4-O5 -62°; C3-C4-O5-H18 49°; C3-C4-C6-O7 174°; C4-C6-O7-H20 -44°; hydrogen bond O7-H···O5 2.12 Å | 0.00 |
| 2 | C1-C2-C3-C4 106°; C2-C3-C4-O5 -60°; C3-C4-O5-H18 39°; C3-C4-C6-O7 63°; C4-C6-O7-H20 50°; hydrogen bond O7-H···O5 2.26 Å | 0.11 |
| 3 | C1-C2-C3-C4 116°; C2-C3-C4-O5 64°; C3-C4-O5-H18 -95°; C3-C4-C6-O7 78°; C4-C6-O7-H20 -72°; hydrogen bond O5-H···O7 2.11 Å | 3.95 |
| 4 | C1-C2-C3-C4 125°; C2-C3-C4-O5 66°; C3-C4-O5-H18 -169°; C3-C4-C6-O7 177°; C4-C6-O7-H20 -162°; hydrogen bond O5-H···O7 2.17 Å | 4.26 |
| 5 | C1-C2-C3-C4 -118°; C2-C3-C4-O5 -169°; C3-C4-O5-H18 -77°; C3-C4-C6-O7 67°; C4-C6-O7-H20 168°; hydrogen bond O5-H···O7 2.22 Å | 4.63 |

### C=CC[C@H](O)[C@@H](O)CBr

| conformer | shape | ΔE (kJ/mol) |
| --- | --- | --- |
| 1 | C1-C2-C3-C4 -116°; C2-C3-C4-O5 -170°; C3-C4-O5-H16 -73°; C3-C4-C6-O7 67°; C4-C6-O7-H18 172° | 0.00 |
| 2 | C1-C2-C3-C4 125°; C2-C3-C4-O5 67°; C3-C4-O5-H16 -170°; C3-C4-C6-O7 178°; C4-C6-O7-H18 -179°; hydrogen bond O5-H···O7 2.19 Å | 0.52 |
| 3 | C1-C2-C3-C4 -124°; C2-C3-C4-O5 -61°; C3-C4-O5-H16 -73°; C3-C4-C6-O7 67°; C4-C6-O7-H18 170° | 1.73 |
| 4 | C1-C2-C3-C4 -123°; C2-C3-C4-O5 -60°; C3-C4-O5-H16 -170°; C3-C4-C6-O7 174°; C4-C6-O7-H18 -180°; hydrogen bond O5-H···O7 2.15 Å | 3.59 |
| 5 | C1-C2-C3-C4 -130°; C2-C3-C4-O5 -158°; C3-C4-O5-H16 -166°; C3-C4-C6-O7 171°; C4-C6-O7-H18 80°; hydrogen bond O5-H···O7 2.17 Å | 4.76 |

### C=CC[C@H](O)[C@@H](O)CC

| conformer | shape | ΔE (kJ/mol) |
| --- | --- | --- |
| 1 | C1-C2-C3-C4 105°; C2-C3-C4-O5 -61°; C3-C4-O5-H16 48°; C3-C4-C6-O7 174°; C4-C6-O7-H18 -45°; hydrogen bond O7-H···O5 2.13 Å | 0.00 |
| 2 | C1-C2-C3-C4 106°; C2-C3-C4-O5 -61°; C3-C4-O5-H16 50°; C3-C4-C6-O7 178°; C4-C6-O7-H18 -46°; hydrogen bond O7-H···O5 2.18 Å | 1.90 |
| 3 | C1-C2-C3-C4 -17°; C2-C3-C4-O5 -62°; C3-C4-O5-H16 50°; C3-C4-C6-O7 173°; C4-C6-O7-H18 -44°; hydrogen bond O7-H···O5 2.11 Å | 5.79 |
| 4 | C1-C2-C3-C4 -14°; C2-C3-C4-O5 -62°; C3-C4-O5-H16 40°; C3-C4-C6-O7 63°; C4-C6-O7-H18 50°; hydrogen bond O7-H···O5 2.24 Å | 5.79 |
| 5 | C1-C2-C3-C4 -118°; C2-C3-C4-O5 -171°; C3-C4-O5-H16 -75°; C3-C4-C6-O7 64°; C4-C6-O7-H18 167°; hydrogen bond O5-H···O7 2.26 Å | 7.54 |

### C=CC[C@H](O)[C@@H](O)CC(C)(C)C

| conformer | shape | ΔE (kJ/mol) |
| --- | --- | --- |
| 1 | C1-C2-C3-C4 105°; C2-C3-C4-O5 -62°; C3-C4-O5-H19 48°; C3-C4-C6-O7 168°; C4-C6-O7-H21 -43°; hydrogen bond O7-H···O5 2.06 Å | 0.00 |
| 2 | C1-C2-C3-C4 106°; C2-C3-C4-O5 -60°; C3-C4-O5-H19 39°; C3-C4-C6-O7 62°; C4-C6-O7-H21 51°; hydrogen bond O7-H···O5 2.26 Å | 0.11 |
| 3 | C1-C2-C3-C4 117°; C2-C3-C4-O5 62°; C3-C4-O5-H19 -94°; C3-C4-C6-O7 77°; C4-C6-O7-H21 -68°; hydrogen bond O5-H···O7 2.13 Å | 4.33 |
| 4 | C1-C2-C3-C4 -112°; C2-C3-C4-O5 -57°; C3-C4-O5-H19 78°; C3-C4-C6-O7 171°; C4-C6-O7-H21 -43°; hydrogen bond O7-H···O5 2.07 Å | 6.23 |
| 5 | C1-C2-C3-C4 -123°; C2-C3-C4-O5 179°; C3-C4-O5-H19 -77°; C3-C4-C6-O7 62°; C4-C6-O7-H21 -77° | 7.57 |

### C=CC[C@H](O)[C@H](O)CC1CC1

| conformer | shape | ΔE (kJ/mol) |
| --- | --- | --- |
| 1 | C1-C2-C3-C4 -122°; C2-C3-C4-O5 -67°; C3-C4-O5-H18 -175°; C3-C4-C6-O7 179°; C4-C6-O7-H20 -162°; hydrogen bond O5-H···O7 2.23 Å | 0.00 |
| 2 | C1-C2-C3-C4 -125°; C2-C3-C4-O5 -178°; C3-C4-O5-H18 -173°; C3-C4-C6-O7 179°; C4-C6-O7-H20 178°; hydrogen bond O5-H···O7 2.22 Å | 2.18 |
| 3 | C1-C2-C3-C4 121°; C2-C3-C4-O5 63°; C3-C4-O5-H18 -94°; C3-C4-C6-O7 75°; C4-C6-O7-H20 -71°; hydrogen bond O5-H···O7 2.14 Å | 3.03 |
| 4 | C1-C2-C3-C4 -124°; C2-C3-C4-O5 -59°; C3-C4-O5-H18 -79°; C3-C4-C6-O7 65°; C4-C6-O7-H20 -180°; hydrogen bond O5-H···O7 2.21 Å | 3.89 |
| 5 | C1-C2-C3-C4 -102°; C2-C3-C4-O5 64°; C3-C4-O5-H18 -44°; C3-C4-C6-O7 -49°; C4-C6-O7-H20 -175° | 4.84 |

### C=CC[C@H](O)[C@H](O)CCC(=O)O

| conformer | shape | ΔE (kJ/mol) |
| --- | --- | --- |
| 1 | C1-C2-C3-C4 -124°; C2-C3-C4-O5 -66°; C3-C4-O5-H19 -174°; C3-C4-C6-O7 174°; C4-C6-O7-H21 -142°; hydrogen bond O5-H···O7 2.17 Å; hydrogen bond O7-H···O11 1.92 Å | 0.00 |
| 2 | C1-C2-C3-C4 -12°; C2-C3-C4-O5 -67°; C3-C4-O5-H19 54°; C3-C4-C6-O7 -177°; C4-C6-O7-H21 -59° | 7.43 |
| 3 | C1-C2-C3-C4 -123°; C2-C3-C4-O5 -66°; C3-C4-O5-H19 -52°; C3-C4-C6-O7 -180°; C4-C6-O7-H21 -39°; hydrogen bond O7-H···O5 2.19 Å | 8.97 |
| 4 | C1-C2-C3-C4 -125°; C2-C3-C4-O5 -58°; C3-C4-O5-H19 -87°; C3-C4-C6-O7 69°; C4-C6-O7-H21 -73°; hydrogen bond O5-H···O7 2.21 Å | 9.56 |
| 5 | C1-C2-C3-C4 -101°; C2-C3-C4-O5 62°; C3-C4-O5-H19 -41°; C3-C4-C6-O7 -50°; C4-C6-O7-H21 -72° | 9.91 |